**Enthalpies of isomers, calculated (gas phase, 298.15 K, machine-learned potential, ±0.009 eV)**

C8H12F3P:

| isomer | enthalpy above the lowest of these (eV) |
| --- | --- |
| CP(C)/C=C(/C1CC1)C(F)(F)F | 0.092 |
| CP(C)/C=C(\C1CC1)C(F)(F)F | 0.000 |

C4H7ClS:

| isomer | enthalpy above the lowest of these (eV) |
| --- | --- |
| S/C=C/CCCl | 0.018 |
| S/C=C\CCCl | 0.000 |

C7H13BO3:

| isomer | enthalpy above the lowest of these (eV) |
| --- | --- |
| CC[C@@H]1CC[C@H](B(O)O)C1=O | 0.000 |
| CC[C@@H]1CC[C@@H](B(O)O)C1=O | 0.053 |